# Bond lengths and angles (calculated, gas phase, atoms numbered as in the SMILES, hydrogens last)

## CO[C@H]1CCC[C@@H](C(N)=O)N1

| bond | length (Å) |
| --- | --- |
| C1-O2 | 1.415 |
| O2-C3 | 1.399 |
| C3-C4 | 1.516 |
| C4-C5 | 1.527 |
| C5-C6 | 1.525 |
| C6-C7 | 1.524 |
| C7-C8 | 1.524 |
| C8-N9 | 1.353 |
| C8=O10 | 1.217 |
| C7-N11 | 1.466 |
| N11-C3 | 1.463 |

| angle | value (degrees) |
| --- | --- |
| C1-O2-C3 | 113.2 |
| O2-C3-C4 | 108.0 |
| O2-C3-N11 | 109.9 |
| C4-C3-N11 | 112.5 |
| C3-C4-C5 | 110.5 |
| C4-C5-C6 | 111.4 |
| C5-C6-C7 | 109.6 |
| C6-C7-C8 | 111.7 |
| C6-C7-N11 | 112.7 |
| C8-C7-N11 | 111.6 |
| C7-C8-N9 | 114.8 |
| C7-C8-O10 | 121.6 |
| N9-C8-O10 | 123.6 |
| C7-N11-C3 | 110.7 |

## CO[C@H]1CCC[C@H](C2CC2)N1

| bond | length (Å) |
| --- | --- |
| C1-O2 | 1.408 |
| O2-C3 | 1.433 |
| C3-C4 | 1.523 |
| C4-C5 | 1.524 |
| C5-C6 | 1.524 |
| C6-C7 | 1.521 |
| C7-C8 | 1.500 |
| C8-C9 | 1.503 |
| C9-C10 | 1.506 |
| C7-N11 | 1.466 |
| N11-C3 | 1.431 |
| C10-C8 | 1.499 |

| angle | value (degrees) |
| --- | --- |
| C1-O2-C3 | 113.4 |
| O2-C3-C4 | 111.7 |
| O2-C3-N11 | 109.3 |
| C4-C3-N11 | 109.8 |
| C3-C4-C5 | 110.9 |
| C4-C5-C6 | 110.0 |
| C5-C6-C7 | 110.5 |
| C6-C7-C8 | 112.4 |
| C6-C7-N11 | 108.7 |
| C8-C7-N11 | 108.7 |
| C7-C8-C9 | 118.8 |
| C7-C8-C10 | 119.1 |
| C9-C8-C10 | 60.2 |
| C8-C9-C10 | 59.8 |

## CO[C@H]1CCC[C@@H](CN)N1

| bond | length (Å) |
| --- | --- |
| C1-O2 | 1.415 |
| O2-C3 | 1.401 |
| C3-C4 | 1.516 |
| C4-C5 | 1.526 |
| C5-C6 | 1.526 |
| C6-C7 | 1.526 |
| C7-C8 | 1.524 |
| C8-N9 | 1.456 |
| C7-N10 | 1.466 |
| N10-C3 | 1.458 |

| angle | value (degrees) |
| --- | --- |
| C1-O2-C3 | 113.0 |
| O2-C3-C4 | 107.9 |
| O2-C3-N10 | 110.1 |
| C4-C3-N10 | 112.7 |
| C3-C4-C5 | 110.2 |
| C4-C5-C6 | 111.1 |
| C5-C6-C7 | 110.9 |
| C6-C7-C8 | 112.2 |
| C6-C7-N10 | 112.0 |
| C8-C7-N10 | 108.7 |
| C7-C8-N9 | 115.4 |
| C7-N10-C3 | 112.0 |

## CO[C@H]1CCC[C@@H](Cc2ccccc2)N1

| bond | length (Å) |
| --- | --- |
| C1-O2 | 1.416 |
| O2-C3 | 1.401 |
| C3-C4 | 1.516 |
| C4-C5 | 1.526 |
| C5-C6 | 1.526 |
| C6-C7 | 1.528 |
| C7-C8 | 1.533 |
| C8-C9 | 1.505 |
| C9:C10 | 1.396 |
| C10:C11 | 1.391 |
| C11:C12 | 1.391 |
| C12:C13 | 1.391 |
| C13:C14 | 1.390 |
| C7-N15 | 1.464 |
| N15-C3 | 1.457 |
| C14:C9 | 1.396 |

| angle | value (degrees) |
| --- | --- |
| C1-O2-C3 | 113.0 |
| O2-C3-C4 | 108.0 |
| O2-C3-N15 | 110.0 |
| C4-C3-N15 | 112.9 |
| C3-C4-C5 | 109.9 |
| C4-C5-C6 | 111.0 |
| C5-C6-C7 | 110.6 |
| C6-C7-C8 | 113.3 |
| C6-C7-N15 | 112.1 |
| C8-C7-N15 | 109.9 |
| C7-C8-C9 | 114.0 |
| C8-C9-C10 | 120.8 |
| C8-C9-C14 | 120.9 |
| C10-C9-C14 | 118.4 |

## CO[C@H]1CCC[C@@H](Cl)N1

| bond | length (Å) |
| --- | --- |
| C1-O2 | 1.409 |
| O2-C3 | 1.415 |
| C3-C4 | 1.516 |
| C4-C5 | 1.524 |
| C5-C6 | 1.522 |
| C6-C7 | 1.516 |
| C7-Cl8 | 1.864 |
| C7-N9 | 1.411 |
| N9-C3 | 1.447 |

| angle | value (degrees) |
| --- | --- |
| C1-O2-C3 | 113.5 |
| O2-C3-C4 | 106.3 |
| O2-C3-N9 | 115.4 |
| C4-C3-N9 | 110.0 |
| C3-C4-C5 | 110.5 |
| C4-C5-C6 | 109.5 |
| C5-C6-C7 | 111.4 |
| C6-C7-Cl8 | 108.2 |
| C6-C7-N9 | 112.0 |
| Cl8-C7-N9 | 113.9 |
| C7-N9-C3 | 120.0 |

## CO[C@H]1CCC[C@@H](O)N1

| bond | length (Å) |
| --- | --- |
| C1-O2 | 1.412 |
| O2-C3 | 1.443 |
| C3-C4 | 1.521 |
| C4-C5 | 1.523 |
| C5-C6 | 1.523 |
| C6-C7 | 1.523 |
| C7-O8 | 1.422 |
| C7-N9 | 1.449 |
| N9-C3 | 1.430 |

| angle | value (degrees) |
| --- | --- |
| C1-O2-C3 | 113.9 |
| O2-C3-C4 | 111.3 |
| O2-C3-N9 | 109.1 |
| C4-C3-N9 | 110.3 |
| C3-C4-C5 | 110.5 |
| C4-C5-C6 | 109.6 |
| C5-C6-C7 | 111.5 |
| C6-C7-O8 | 111.6 |
| C6-C7-N9 | 109.8 |
| O8-C7-N9 | 113.5 |
| C7-N9-C3 | 116.1 |